Calculated conformers (gas phase, atoms numbered as in the SMILES, hydrogens last, ±0.004 eV)

**CC(C)(C)O[C@H]1C[C@@H](OC(F)(F)F)[C@](Br)(C(F)(F)F)[C@](C)(O)C1**

conformer,shape,energy above the lowest (eV)
1,C1-C2-O5-C6 -179°; C2-O5-C6-C7 117°; C7-C8-O9-C10 -104°; C8-O9-C10-F11 -61°; C8-C14-C16-F17 179°; O5 on C6 equatorial; O9 on C8 equatorial; Br15 on C14 axial; C16 on C14 equatorial; C21 on C20 equatorial; O22 on C20 axial,0.000
2,C1-C2-O5-C6 -63°; C2-O5-C6-C7 125°; C7-C8-O9-C10 -104°; C8-O9-C10-F11 61°; C8-C14-C16-F17 180°; O5 on C6 equatorial; O9 on C8 equatorial; Br15 on C14 axial; C16 on C14 equatorial; C21 on C20 equatorial; O22 on C20 axial,0.001
3,C1-C2-O5-C6 151°; C2-O5-C6-C7 73°; C7-C8-O9-C10 -104°; C8-O9-C10-F11 -61°; C8-C14-C16-F17 179°; O5 on C6 equatorial; O9 on C8 equatorial; Br15 on C14 axial; C16 on C14 equatorial; C21 on C20 equatorial; O22 on C20 axial,0.087

**CC(C)(C)O[C@H]1CC[C@H](/N=N/[C@H]2CCCCS2)C1**

conformer,shape,energy above the lowest (eV)
1,C1-C2-O5-C6 -68°; C2-O5-C6-C7 143°; C8-C9-N10-N11 131°; N10-N11-C12-C13 123°; N11 on C12 axial,0.000
2,C1-C2-O5-C6 -176°; C2-O5-C6-C7 109°; C8-C9-N10-N11 127°; N10-N11-C12-C13 120°; N11 on C12 axial,0.010
3,C1-C2-O5-C6 -69°; C2-O5-C6-C7 143°; C8-C9-N10-N11 134°; N10-N11-C12-C13 130°; N11 on C12 axial,0.010
4,C1-C2-O5-C6 68°; C2-O5-C6-C7 104°; C8-C9-N10-N11 132°; N10-N11-C12-C13 125°; N11 on C12 axial,0.018
5,C1-C2-O5-C6 -67°; C2-O5-C6-C7 137°; C8-C9-N10-N11 125°; N10-N11-C12-C13 -112°; N11 on C12 axial,0.027

**CC(C)(C)O[C@H]1CC[C@H](/N=N/[C@@H]2CCCCS2)C1**

conformer,shape,energy above the lowest (eV)
1,C1-C2-O5-C6 56°; C2-O5-C6-C7 142°; C8-C9-N10-N11 126°; N10-N11-C12-C13 -121°; N11 on C12 equatorial,0.000
2,C1-C2-O5-C6 -175°; C2-O5-C6-C7 111°; C8-C9-N10-N11 124°; N10-N11-C12-C13 -122°; N11 on C12 equatorial,0.002
3,C1-C2-O5-C6 -172°; C2-O5-C6-C7 100°; C8-C9-N10-N11 119°; N10-N11-C12-C13 122°; N11 on C12 equatorial,0.014
4,C1-C2-O5-C6 149°; C2-O5-C6-C7 73°; C8-C9-N10-N11 130°; N10-N11-C12-C13 -116°; N11 on C12 equatorial,0.063
5,C1-C2-O5-C6 -72°; C2-O5-C6-C7 148°; C8-C9-N10-N11 -87°; N10-N11-C12-C13 -117°; N11 on C12 equatorial,0.107

**CC(C)(C)OCC1(F)CCCCC1**

conformer,shape,energy above the lowest (eV)
1,C1-C2-O5-C6 -62°; C2-O5-C6-C7 -179°; O5-C6-C7-F8 180°; C6 on C7 equatorial; F8 on C7 axial,0.000
2,C1-C2-O5-C6 -55°; C2-O5-C6-C7 -161°; O5-C6-C7-F8 68°; C6 on C7 equatorial; F8 on C7 axial,0.040
3,C1-C2-O5-C6 56°; C2-O5-C6-C7 171°; O5-C6-C7-F8 -69°; C6 on C7 equatorial; F8 on C7 axial,0.042
4,C1-C2-O5-C6 -69°; C2-O5-C6-C7 174°; O5-C6-C7-F8 67°; C6 on C7 equatorial; F8 on C7 axial,0.050
5,C1-C2-O5-C6 -173°; C2-O5-C6-C7 -169°; O5-C6-C7-F8 -179°; C6 on C7 axial; F8 on C7 equatorial,0.096

**CC(C)(C)OCCOB(O)c1nc(Br)sc1F**

conformer,shape,energy above the lowest (eV)
1,C1-C2-O5-C6 70°; C2-O5-C6-C7 -157°; O5-C6-C7-O8 66°; C6-C7-O8-B9 -103°; C7-O8-B9-O10 -14°,0.000
2,C1-C2-O5-C6 54°; C2-O5-C6-C7 164°; O5-C6-C7-O8 -65°; C6-C7-O8-B9 81°; C7-O8-B9-O10 -162°,0.091
3,C1-C2-O5-C6 174°; C2-O5-C6-C7 169°; O5-C6-C7-O8 62°; C6-C7-O8-B9 -81°; C7-O8-B9-O10 167°,0.104
4,C1-C2-O5-C6 69°; C2-O5-C6-C7 -159°; O5-C6-C7-O8 64°; C6-C7-O8-B9 -78°; C7-O8-B9-O10 156°,0.145

**CC(C)(C)OCOC(=O)O/N=C(/CN)Nc1nc[nH]n1**

conformer,shape,energy above the lowest (eV)
1,C1-C2-O5-C6 157°; C2-O5-C6-O7 66°; O5-C6-O7-C8 83°; C6-O7-C8-O9 12°; O7-C8-O10-N11 6°; hydrogen bond N14-H···N17 2.28 Å,0.000
2,C1-C2-O5-C6 73°; C2-O5-C6-O7 86°; O5-C6-O7-C8 61°; C6-O7-C8-O9 -168°; O7-C8-O10-N11 -176°; hydrogen bond N15-H···O5 2.18 Å,0.039
3,C1-C2-O5-C6 168°; C2-O5-C6-O7 83°; O5-C6-O7-C8 -113°; C6-O7-C8-O9 -3°; O7-C8-O10-N11 177°; hydrogen bond N14-H···N20 2.27 Å,0.040
4,C1-C2-O5-C6 56°; C2-O5-C6-O7 150°; O5-C6-O7-C8 -81°; C6-O7-C8-O9 -10°; O7-C8-O10-N11 176°; hydrogen bond N14-H···N17 2.28 Å,0.045
5,C1-C2-O5-C6 50°; C2-O5-C6-O7 -88°; O5-C6-O7-C8 167°; C6-O7-C8-O9 3°; O7-C8-O10-N11 -1°,0.124